# Calculated heats of reaction (isolated molecules, 298.15 K, machine-learned potential, ±3 kJ/mol)

| reaction | type | reaction enthalpy (kJ/mol) | Gibbs energy of reaction (kJ/mol) |
| --- | --- | --- | --- |
| CSN1CCN(N)CC1 + ClCl ⇌ NN1CCN(SCCl)CC1 + Cl | chlorination of a saturated carbon | -118.9 | -114.8 |
| CSN1CCN(N)CC1 + ClCl ⇌ CSN1CCN(N)C(Cl)C1 + Cl | chlorination of a saturated carbon | -149.3 | -145.3 |
| CC(=O)OOCC#N + [H][H] ⇌ CC(=O)O + N#CCO | reduction of the peroxide with hydrogen | -316.9 | -332.1 |
| CC(=O)OOCC#N + ClCl ⇌ CC(=O)OOC(Cl)C#N + Cl | chlorination of a saturated carbon | -102.1 | -100.3 |
| CC(=O)OOCC#N + ClCl ⇌ N#CCOOC(=O)CCl + Cl | chlorination of a saturated carbon | -86.3 | -83.1 |
| CC(=O)OOCC#N + C ⇌ CC#N + COOC(C)=O | exchange of groups with methane | -8.8 | -14.1 |
| OCCCc1cscn1 ⇌ C=CCc1cscn1 + O | loss of water | 48.2 | -3.0 |
| OCCCc1cscn1 + ClCl ⇌ OCCC(Cl)c1cscn1 + Cl | chlorination of a saturated carbon | -121.8 | -119.1 |
| OCCCc1cscn1 + C ⇌ CCCO + Cc1cscn1 | exchange of groups with methane | 22.5 | 8.5 |
| OCCCc1cscn1 + O[N+](=O)[O-] ⇌ O=[N+]([O-])c1nc(CCCO)cs1 + O | nitration of the aromatic ring with nitric acid | -94.5 | -92.0 |
| C#CCCC(=O)N(C)C + ClCl ⇌ C#CCC(Cl)C(=O)N(C)C + Cl | chlorination of a saturated carbon | -112.2 | -107.8 |
| C#CCCC(=O)N(C)C + C ⇌ C#C + CCCC(=O)N(C)C | exchange of groups with methane | 31.8 | 33.3 |
| C#CCCC(=O)N(C)C + C ⇌ C#CCCC + CN(C)C=O | exchange of groups with methane | 25.3 | 18.6 |
| C#CCCC(=O)N(C)C + O ⇌ C#CCCC(=O)O + CNC | hydrolysis of the C(=O)-N bond | 25.8 | 22.2 |